# Heats of reaction (calculated, gas phase, 298.15 K, machine-learned potential, ±1 kcal/mol)

reaction	ΔH (kcal/mol)
C#Cc1c[nH]c2cc(-c3ccccc3)ccc12 + methane, C ⇌ acetylene, C#C + Cc1c[nH]c2cc(-c3ccccc3)ccc12	9.2
C#Cc1c[nH]c2cc(-c3ccccc3)ccc12 + chlorine, ClCl ⇌ C#Cc1c(Cl)[nH]c2cc(-c3ccccc3)ccc12 + hydrogen chloride, Cl	-27.3
C#Cc1c[nH]c2cc(-c3ccccc3)ccc12 + hydrogen, [H][H] ⇌ C=Cc1c[nH]c2cc(-c3ccccc3)ccc12	-40.0
C#Cc1c[nH]c2cc(-c3ccccc3)ccc12 + chlorine, ClCl ⇌ C#Cc1c[nH]c2cc(-c3ccccc3)c(Cl)cc12 + hydrogen chloride, Cl	-27.1
C#Cc1c[nH]c2cc(-c3ccccc3)ccc12 + nitric acid, O[N+](=O)[O-] ⇌ C#Cc1c[nH]c2c([N+](=O)[O-])c(-c3ccccc3)ccc12 + water, O	-28.1
C#Cc1c[nH]c2cc(-c3ccccc3)ccc12 + nitric acid, O[N+](=O)[O-] ⇌ C#Cc1c[nH]c2cc(-c3ccc([N+](=O)[O-])cc3)ccc12 + water, O	-31.1